# Bond strengths (calculated, gas phase, 298.15 K, ±0.5 kcal/mol)

## ClCC1=NNCC1

bond	radicals formed	bond dissociation enthalpy (kcal/mol)
C-Cl	[Cl] (chlorine atom) + [CH2]C1=NNCC1	67.3
C-H	Cl[CH]C1=NNCC1 + [H] (hydrogen atom)	82.8
C-H	ClCC1=NNC[CH]1 + [H] (hydrogen atom)	83.3
N-H	ClCC1=N[N]CC1 + [H] (hydrogen atom)	87.0
C-H	ClCC1=NN[CH]C1 + [H] (hydrogen atom)	89.9
C-C	[CH2]Cl + [C]1=NNCC1	102.7

## FC(F)(F)OC1=NNCC1

bond	radicals formed	bond dissociation enthalpy (kcal/mol)
C-O	F[C](F)F + [O]C1=NNCC1	64.1
C-H	FC(F)(F)OC1=NNC[CH]1 + [H] (hydrogen atom)	83.0
N-H	FC(F)(F)OC1=N[N]CC1 + [H] (hydrogen atom)	85.8
C-H	FC(F)(F)OC1=NN[CH]C1 + [H] (hydrogen atom)	90.7
C-O	[O]C(F)(F)F + [C]1=NNCC1	111.1
C-F	[F] (fluorine atom) + F[C](F)OC1=NNCC1	127.0

## FC(F)(F)c1ccc(C2=NNCC2)cc1

bond	radicals formed	bond dissociation enthalpy (kcal/mol)
C-H	FC(F)(F)c1ccc(C2=NNC[CH]2)cc1 + [H] (hydrogen atom)	82.6
N-H	FC(F)(F)c1ccc(C2=N[N]CC2)cc1 + [H] (hydrogen atom)	83.4
C-H	FC(F)(F)c1ccc(C2=NN[CH]C2)cc1 + [H] (hydrogen atom)	88.3
C-C	F[C](F)F + [c]1ccc(C2=NNCC2)cc1	110.9
C-H	FC(F)(F)c1c[c]c(C2=NNCC2)cc1 + [H] (hydrogen atom)	113.0
C-H	FC(F)(F)c1[c]cc(C2=NNCC2)cc1 + [H] (hydrogen atom)	114.2
C-F	[F] (fluorine atom) + F[C](F)c1ccc(C2=NNCC2)cc1	117.4
C-C	FC(F)(F)c1cc[c]cc1 + [C]1=NNCC1	121.0